Isomers of C8H9NO3 (calculated, gas phase, 298.15 K, ±0.9 kJ/mol):

isomer: relative enthalpy (kJ/mol)
CC(=O)O/C=C/[C@H](C=O)CC#N: 4.7
CC(=O)O/C=C\[C@H](C=O)CC#N: 0.0